Distorted molecules, calculated positions (Å) and forces (eV/Å, ±0.009). Atoms in the order of the SMILES, hydrogens last

**NC[C@H](O)CF**

Energy above the relaxed shape: 3.629 eV

14
positions, forces
N 0.021 -0.128 -1.453 0.436 -1.646 -6.894
C -0.814 -0.782 -0.483 6.721 0.393 4.078
C -0.482 0.282 0.649 3.469 -7.621 0.723
O -0.716 1.418 0.268 -5.171 9.615 4.515
C 0.944 0.352 1.185 -2.891 -7.590 -0.663
F 1.176 -1.131 1.589 0.371 2.593 -0.329
H 1.071 -0.362 -1.573 -2.505 -0.071 1.021
H -0.388 -0.487 -2.427 1.491 1.355 2.254
H -1.791 -0.801 -0.731 -2.996 -0.023 -0.815
H -0.351 -1.724 -0.103 -1.016 0.259 -0.561
H -0.961 0.063 1.467 -3.387 -1.367 4.487
H -0.508 1.482 -0.554 2.113 1.053 -8.307
H 1.609 0.565 0.489 3.223 0.795 -3.147
H 1.051 0.902 1.999 0.138 2.251 3.636

**O=C1[C@H](S)CC[C@H]1C1CC1**

Energy above the relaxed shape: 0.458 eV

22
positions, forces
O -2.175 -0.636 -0.153 -0.577 0.214 -0.001
C -1.127 -0.516 0.419 0.955 -0.600 -1.106
C -0.735 -1.318 1.649 0.748 1.300 1.384
S -2.045 -1.348 2.901 0.729 0.070 0.525
C 0.582 -0.599 2.159 -1.468 -0.416 -1.684
C 1.228 -0.238 0.844 -0.064 -0.049 -1.934
C 0.094 0.306 -0.115 -0.512 -0.686 2.438
C 0.321 0.214 -1.582 -0.651 4.278 1.097
C -0.438 1.219 -2.441 0.025 -1.583 -1.273
C 1.011 1.424 -2.227 0.708 -0.189 0.371
H -0.492 -2.332 1.371 0.080 -0.304 -0.352
H -3.013 -1.442 2.028 -0.732 -0.091 -0.608
H 0.326 0.319 2.649 -0.236 0.319 0.697
H 1.202 -1.231 2.745 0.367 -0.403 0.713
H 1.674 -1.127 0.360 -0.219 0.252 0.223
H 2.011 0.492 0.901 0.503 0.373 0.301
H -0.186 1.330 0.225 0.449 -0.279 -0.464
H 0.557 -0.699 -1.938 0.545 -2.816 -1.289
H -1.151 1.842 -1.959 -0.323 0.366 0.319
H -0.749 0.842 -3.430 0.140 0.388 0.649
H 1.324 2.228 -1.565 -0.089 -0.229 -0.089
H 1.725 1.218 -3.022 -0.380 0.088 0.084

**N[C@@H]1C=C[C@@H](S)C=C1**

Energy above the relaxed shape: 0.168 eV

17
positions, forces
N 0.051 0.475 2.518 -0.230 0.824 -1.188
C 0.244 -0.324 1.257 -0.413 0.531 0.852
C 1.215 0.285 0.300 1.211 0.661 0.242
C 0.940 0.647 -0.961 -0.128 -0.989 0.575
C -0.370 0.306 -1.589 0.377 1.473 -0.593
S -0.182 -0.758 -3.038 0.209 -0.581 -0.076
C -1.347 -0.212 -0.639 -1.878 -0.906 0.841
C -1.101 -0.513 0.648 0.192 0.133 -0.949
H 0.941 0.553 3.000 -0.104 0.173 -0.079
H -0.238 1.437 2.204 0.531 -1.225 0.634
H 0.601 -1.290 1.594 0.238 -0.289 0.064
H 2.232 0.520 0.708 -0.974 -0.305 -0.362
H 1.720 1.032 -1.585 0.163 0.354 -0.265
H -0.775 1.219 -2.069 0.073 -0.267 0.208
H 0.283 -1.817 -2.346 -0.071 0.148 -0.195
H -2.370 -0.413 -1.025 0.862 0.243 0.195
H -1.879 -0.923 1.272 -0.057 0.025 0.093

**C[S@](=O)CC(=O)OC(=O)Cc1ccncc1**

Energy above the relaxed shape: 5.321 eV

27
positions, forces
C -2.222 2.847 1.948 -0.354 -0.106 1.820
S -1.710 2.792 0.183 -0.076 -4.927 1.742
O -1.816 1.235 -0.155 -0.080 3.628 0.191
C 0.008 2.928 0.601 3.423 1.701 -4.166
C 0.724 1.776 1.131 -2.101 -3.732 5.965
O 0.494 1.439 2.416 1.878 1.161 -6.113
O 1.379 1.023 0.242 -0.302 -0.238 1.725
C 1.747 -0.377 0.786 -0.687 0.573 -1.147
O 2.885 -0.614 0.909 0.184 0.027 0.327
C 0.529 -1.320 0.739 0.964 4.743 -1.158
C 0.413 -1.842 -0.619 -2.646 0.776 -1.424
C -0.561 -1.326 -1.549 3.551 -2.516 3.200
C -0.607 -1.965 -2.769 -9.182 12.166 4.786
N 0.055 -2.760 -3.213 13.946 -16.259 -4.623
C 1.087 -3.472 -2.323 -3.006 4.415 2.506
C 1.191 -2.944 -0.926 -0.279 -1.983 -6.332
H -2.061 3.868 2.322 -0.215 0.098 -0.458
H -1.579 2.233 2.765 -1.489 0.687 -2.649
H -3.341 2.658 1.964 1.490 -0.069 0.091
H 0.322 3.787 1.155 -0.559 0.720 0.643
H 0.583 3.098 -0.430 -1.454 -0.138 1.679
H -0.249 -0.750 1.178 -1.258 0.377 -0.234
H 0.769 -2.028 1.371 1.160 -3.785 3.165
H -1.146 -0.537 -1.256 -1.388 1.746 0.416
H -1.207 -1.529 -3.514 -1.724 0.991 -0.644
H 1.740 -4.269 -2.628 -0.302 -0.042 -0.690
H 1.970 -3.432 -0.412 0.506 -0.012 1.383

**COS(=O)(=O)c1cccc(S(C)(=O)=O)c1**

Energy above the relaxed shape: 1.443 eV

25
positions, forces
C 3.117 -1.637 -0.346 -0.003 -0.038 0.005
O 3.161 -0.493 -1.222 -0.023 0.050 -0.011
S 2.548 0.851 -0.673 0.101 -0.032 -0.003
O 2.914 1.836 -1.624 -0.026 -0.007 0.012
O 2.864 0.977 0.708 -0.020 0.019 -0.004
C 0.817 0.558 -0.809 -0.090 0.009 -0.018
C 0.194 0.742 -2.042 0.018 -0.023 0.019
C -1.165 0.486 -2.164 0.023 0.039 -0.006
C -1.897 0.055 -1.062 -0.162 -0.088 0.069
C -1.255 -0.114 0.159 0.342 -0.059 0.134
S -2.181 -0.668 1.562 4.198 -3.293 3.698
C -2.599 0.834 2.392 0.183 -0.031 0.367
O -1.109 -1.552 2.575 -4.410 3.868 -4.257
O -3.392 -1.258 1.076 -0.204 -0.274 0.034
C 0.106 0.131 0.305 0.081 0.019 0.017
H 3.605 -1.402 0.594 -0.005 -0.001 0.005
H 3.652 -2.418 -0.875 -0.005 0.011 0.003
H 2.085 -1.941 -0.177 0.002 -0.001 0.012
H 0.777 1.086 -2.884 -0.010 0.000 -0.005
H -1.656 0.624 -3.117 -0.006 -0.010 0.020
H -2.952 -0.166 -1.139 0.012 0.001 -0.020
H -3.201 1.449 1.730 0.002 -0.080 -0.114
H -3.171 0.539 3.269 0.028 -0.005 -0.001
H -1.685 1.342 2.686 0.001 -0.029 0.008
H 0.599 -0.009 1.256 -0.028 -0.046 0.035

**NC[C@H]1CC=CC(=O)C1**

Energy above the relaxed shape: 8.393 eV

20
positions, forces
N -1.577 1.227 -1.787 -4.691 1.230 -13.362
C -1.763 0.635 -0.703 1.139 -7.222 12.937
C -0.297 -0.218 -0.257 -3.038 5.314 -0.368
C 0.799 0.763 -0.445 -9.411 7.371 0.643
C 1.875 0.285 -0.044 16.662 -5.563 7.932
C 2.153 -0.695 0.983 -1.533 -2.305 -0.636
C 0.944 -1.557 1.542 -0.747 7.747 -4.580
O 0.973 -2.617 1.963 0.321 -4.935 2.443
C -0.459 -0.698 1.120 1.669 -5.700 -0.388
H -1.679 0.388 -2.528 1.452 2.094 1.081
H -2.649 1.525 -2.140 3.191 0.353 1.111
H -1.895 1.443 0.072 -0.012 -1.264 0.149
H -2.406 -0.381 -0.339 0.201 2.793 -1.836
H 0.034 -0.780 -1.054 -0.592 -2.943 -1.516
H 0.841 1.385 -1.258 -0.272 0.477 -2.877
H 0.574 2.023 0.222 0.313 -2.875 -0.675
H 3.019 0.701 -0.125 -2.915 -0.215 -1.088
H 3.119 -1.345 1.220 -1.475 2.322 -0.873
H -1.224 -1.590 1.101 0.773 2.254 0.833
H -0.418 0.082 1.819 -1.033 1.066 1.071

**C=CO[C@H](/C=C\C(N)=O)SC**

Energy above the relaxed shape: 0.160 eV

22
positions, forces
C -1.300 0.446 -2.270 -0.012 0.024 -0.003
C -1.563 1.407 -1.385 -0.002 -0.007 -0.007
O -1.196 1.470 -0.074 -0.002 -0.016 0.010
C -0.347 0.429 0.384 -0.008 -0.003 -0.027
C -1.130 -0.821 0.656 -0.024 0.024 0.013
C -0.701 -2.081 0.536 0.015 -0.010 -0.011
C 0.633 -2.538 0.051 -0.009 -0.024 -0.011
N 1.709 -1.782 0.403 -0.003 0.026 0.025
O 0.726 -3.532 -0.645 -0.004 0.003 0.003
S 0.417 0.973 1.925 0.018 0.078 -0.034
C 1.392 2.337 1.265 -1.550 1.643 -0.948
H -0.764 -0.460 -2.040 0.008 -0.007 -0.001
H -1.667 0.577 -3.276 0.009 -0.008 0.006
H -2.131 2.288 -1.647 -0.004 0.002 0.004
H 0.445 0.263 -0.348 0.003 -0.003 -0.006
H -2.152 -0.639 0.966 0.006 -0.002 -0.003
H -1.390 -2.894 0.714 -0.002 -0.005 0.007
H 2.612 -2.159 0.175 0.006 -0.011 -0.005
H 1.639 -1.119 1.160 0.008 -0.003 -0.010
H 1.931 2.777 2.100 -0.055 0.058 -0.027
H 2.103 1.976 0.526 -0.047 0.057 -0.053
H 0.669 3.155 0.780 1.649 -1.814 1.077

**CC#CNC(=O)NCC(C)=O**

Energy above the relaxed shape: 1.184 eV

21
positions, forces
C 2.717 -0.886 2.947 0.734 0.955 -0.923
C 1.739 0.149 2.522 0.790 -1.024 0.181
C 0.928 0.999 2.263 -0.947 1.150 -0.833
N 0.012 1.914 1.792 0.587 -2.512 -2.235
C -0.679 1.781 0.526 -2.637 0.223 0.993
O -1.585 2.608 0.274 2.291 -1.368 -0.078
N -0.513 0.592 -0.185 1.211 3.357 4.440
C -1.221 0.359 -1.332 0.116 -0.134 -0.758
C -0.797 -0.913 -1.908 3.880 -4.993 -1.480
C -1.426 -1.379 -3.261 -1.270 0.334 3.699
O 0.147 -1.672 -1.443 -3.599 3.373 -0.906
H 2.327 -1.463 3.737 -0.477 -0.596 1.016
H 3.019 -1.604 2.164 -0.404 0.602 0.035
H 3.647 -0.399 3.291 -0.468 -0.205 -0.120
H -0.154 2.755 2.261 -0.269 1.133 0.594
H 0.196 0.025 0.208 0.519 -1.188 -0.355
H -1.041 1.191 -1.974 0.077 0.400 -1.269
H -2.276 0.354 -1.215 -1.216 -0.119 0.456
H -1.397 -0.537 -3.880 0.253 0.892 -1.569
H -2.501 -1.515 -2.995 0.531 -0.184 -0.498
H -0.987 -2.304 -3.569 0.297 -0.096 -0.390